Computed proton affinity by substituent (gas phase, 298.15 K, from a machine-learned potential, ±1.8 kJ/mol):

substituent	molecule	product	proton affinity (kJ/mol)
H	CC(C#N)C#N	CC(C#N)C#[NH+]	739
4-(trifluoromethyl)phenyl	N#CC(C#N)Cc1ccc(C(F)(F)F)cc1	N#CC(C#[NH+])Cc1ccc(C(F)(F)F)cc1	744
fluoromethyl	N#CC(C#N)CCF	N#CC(C#[NH+])CCF	751
carboxymethyl	N#CC(C#N)CCC(=O)O	N#CC(C#[NH+])CCC(=O)O	756
allyl	C=CCCC(C#N)C#N	C=CCCC(C#N)C#[NH+]	759
acetoxy	CC(=O)OCC(C#N)C#N	CC(=O)OCC(C#N)C#[NH+]	763